Conformers of O=C/C(=C\[C@H]1SCCCC[C@H]1C#Cc1ccncc1)C1CC1, calculated (isolated molecules, atoms numbered as in the SMILES, hydrogens last, machine-learned potential, ±0.4 kJ/mol)

{"conformer": "1", "shape": "O1-C2-C3-C4 12°; C3-C4-C5-S6 149°; C2-C3-C20-C21 79°", "delta_e_kj_per_mol": 0.0}
{"conformer": "2", "shape": "O1-C2-C3-C4 16°; C3-C4-C5-S6 141°; C2-C3-C20-C21 -152°", "delta_e_kj_per_mol": 1.5}
{"conformer": "3", "shape": "O1-C2-C3-C4 15°; C3-C4-C5-S6 145°; C2-C3-C20-C21 141°", "delta_e_kj_per_mol": 3.0}
{"conformer": "4", "shape": "O1-C2-C3-C4 15°; C3-C4-C5-S6 149°; C2-C3-C20-C21 81°", "delta_e_kj_per_mol": 3.1}
{"conformer": "5", "shape": "O1-C2-C3-C4 178°; C3-C4-C5-S6 92°; C2-C3-C20-C21 -139°", "delta_e_kj_per_mol": 6.0}